Vibrations (calculated, gas phase, harmonic)

O=C(Cc1c(NCc2nnc[nH]2)ccn1C(=O)O)c1conn1, C12H11N7O4

Vibrational wavenumbers, cm⁻¹: 32, 37, 47, 54, 69, 76, 87, 108, 119, 140, 157, 182, 202, 227, 257, 266, 334, 344, 369, 400, 439, 485, 500, 542, 552, 578, 587, 594, 604, 628, 640, 669, 679, 687, 698, 714, 743, 747, 776, 786, 808, 822, 850, 872, 896, 922, 963, 966, 971, 999, 1015, 1029, 1045, 1059, 1102, 1122, 1126, 1144, 1158, 1185, 1227, 1232, 1238, 1273, 1306, 1318, 1341, 1350, 1367, 1381, 1390, 1434, 1442, 1454, 1474, 1481, 1491, 1527, 1530, 1537, 1577, 1594, 1655, 1742, 1824, 3069, 3070, 3143, 3152, 3247, 3271, 3294, 3301, 3544, 3613, 3800
Zero-point energy: 651 kJ/mol
Entropy at 298.15 K (vibrations below 60 cm^-1 counted as 60): 601.4 J/(mol K)
Rotational constants (GHz): 0.391, 0.260, 0.216

CC(C)N1CCN(CO)CC1, C8H18N2O

Vibrational wavenumbers, cm⁻¹: 58, 70, 120, 168, 202, 232, 250, 252, 281, 317, 322, 362, 398, 414, 471, 491, 504, 568, 632, 771, 827, 875, 887, 925, 950, 957, 1011, 1027, 1053, 1085, 1090, 1110, 1130, 1147, 1164, 1177, 1201, 1221, 1226, 1242, 1278, 1307, 1326, 1349, 1359, 1365, 1382, 1396, 1400, 1405, 1415, 1425, 1433, 1452, 1488, 1491, 1493, 1499, 1503, 1508, 1510, 1519, 1531, 2941, 2945, 2952, 2956, 2981, 3031, 3036, 3038, 3040, 3073, 3075, 3093, 3108, 3109, 3115, 3117, 3130, 3818
Zero-point energy: 697 kJ/mol
Entropy at 298.15 K (vibrations below 60 cm^-1 counted as 60): 441.4 J/(mol K)
Rotational constants (GHz): 2.795, 0.536, 0.506

CC(C)c1c[nH]c2cc(F)ccc12, C11H12FN

Vibrational wavenumbers, cm⁻¹: 71, 82, 137, 165, 218, 226, 240, 290, 315, 352, 355, 422, 431, 467, 472, 495, 626, 627, 634, 648, 763, 770, 803, 818, 820, 845, 903, 930, 954, 972, 972, 1027, 1103, 1117, 1140, 1156, 1167, 1186, 1256, 1268, 1322, 1347, 1353, 1363, 1389, 1402, 1420, 1437, 1492, 1494, 1496, 1507, 1515, 1542, 1606, 1633, 1676, 3025, 3034, 3037, 3108, 3113, 3117, 3120, 3198, 3211, 3218, 3252, 3696
Zero-point energy: 540 kJ/mol
Entropy at 298.15 K (vibrations below 60 cm^-1 counted as 60): 438.2 J/(mol K)
Rotational constants (GHz): 1.577, 0.523, 0.429